# Effects of one substituent (computed, isolated molecules, 298.15 K, ±2 kJ/mol)

## Bond dissociation enthalpy

substituent	molecule	product	bond dissociation enthalpy (kJ/mol)
vinyl	C=CCCCNC(C)=O	C=C[CH]CCNC(C)=O + [H]	355
acetyl	CC(=O)CCCNC(C)=O	CC(=O)[CH]CCNC(C)=O + [H]	381
hydroxy	CC(=O)NCCCO	CC(=O)NCC[CH]O + [H]	385
methylthio	CSCCCNC(C)=O	CS[CH]CCNC(C)=O + [H]	386
mercapto	CC(=O)NCCCS	CC(=O)NCC[CH]S + [H]	391
methoxy	COCCCNC(C)=O	CO[CH]CCNC(C)=O + [H]	401
carbamoyl	CC(=O)NCCCC(N)=O	CC(=O)NCC[CH]C(N)=O + [H]	401
nitro	CC(=O)NCCC[N+](=O)[O-]	CC(=O)NCC[CH][N+](=O)[O-] + [H]	409
benzyl	CC(=O)NCCCCc1ccccc1	CC(=O)NCC[CH]Cc1ccccc1 + [H]	410
allyl	C=CCCCCNC(C)=O	C=CC[CH]CCNC(C)=O + [H]	415
cyanomethyl	CC(=O)NCCCCC#N	CC(=O)NCC[CH]CC#N + [H]	416
methylsulfonyl	CC(=O)NCCCS(C)(=O)=O	CC(=O)NCC[CH]S(C)(=O)=O + [H]	419

## Proton affinity

substituent	molecule	product	proton affinity (kJ/mol)
trifluoromethyl	COCC(O)CC(F)(F)F	COCC([OH2+])CC(F)(F)F	809
chloro	COCC(O)CCl	COCC([OH2+])CCl	816
nitro	COCC(O)C[N+](=O)[O-]	COCC([OH2+])C[N+](=O)[O-]	821
H	COCC(C)O	COCC(C)[OH2+]	828
methyl	CCC(O)COC	CCC([OH2+])COC	833
ethynyl	C#CCC(O)COC	C#CCC([OH2+])COC	834
isopropyl	COCC(O)CC(C)C	COCC([OH2+])CC(C)C	838
vinyl	C=CCC(O)COC	C=CCC([OH2+])COC	848
phenyl	COCC(O)Cc1ccccc1	COCC([OH2+])Cc1ccccc1	856
methoxy	COCC(O)COC	COCC([OH2+])COC	857
methylsulfonyl	COCC(O)CS(C)(=O)=O	COCC([OH2+])CS(C)(=O)=O	858
carboxy	COCC(O)CC(=O)O	COCC([OH2+])CC(=O)O	869

substituent	molecule	product	proton affinity (kJ/mol)
cyano	CN(C)N(C#N)C(=O)O	CN(C)N(C#N)C(O)=[OH+]	810
chloromethyl	CN(C)N(CCl)C(=O)O	CN(C)N(CCl)C(O)=[OH+]	871
phenoxy	CN(C)N(Oc1ccccc1)C(=O)O	CN(C)N(Oc1ccccc1)C(O)=[OH+]	875
H	CN(C)NC(=O)O	CN(C)NC(O)=[OH+]	880
acetamido	CC(=O)NN(C(=O)O)N(C)C	CC(=O)NN(C(O)=[OH+])N(C)C	884
propargyl	C#CCN(C(=O)O)N(C)C	C#CCN(C(O)=[OH+])N(C)C	895